Conformers (computed, isolated molecules, atoms numbered as in the SMILES, hydrogens last, ±0.004 eV):

**COc1ccc(C2=C[C@@H]2[S@](C)=O)cc1**

conformer  shape                                                      energy above the lowest (eV)
1          C1-O2-C3-C4 0°; C5-C6-C7-C8 180°; C8-C9-S10-C11 86°        0.000
2          C1-O2-C3-C4 -180°; C5-C6-C7-C8 13°; C8-C9-S10-C11 -150°    0.034
3          C1-O2-C3-C4 1°; C5-C6-C7-C8 -170°; C8-C9-S10-C11 -154°     0.035
4          C1-O2-C3-C4 -180°; C5-C6-C7-C8 -167°; C8-C9-S10-C11 -154°  0.039
5          C1-O2-C3-C4 -2°; C5-C6-C7-C8 9°; C8-C9-S10-C11 -155°       0.041

**N#Cc1ccc(CO[SiH2]c2ccncc2)cc1**

conformer  shape                                                                         energy above the lowest (eV)
1          C5-C6-C7-O8 -59°; C6-C7-O8-Si9 -56°; C7-O8-Si9-C10 78°; O8-Si9-C10-C11 69°    0.000
2          C5-C6-C7-O8 -118°; C6-C7-O8-Si9 83°; C7-O8-Si9-C10 -56°; O8-Si9-C10-C11 116°  0.002
3          C5-C6-C7-O8 53°; C6-C7-O8-Si9 85°; C7-O8-Si9-C10 -50°; O8-Si9-C10-C11 110°    0.002
4          C5-C6-C7-O8 62°; C6-C7-O8-Si9 81°; C7-O8-Si9-C10 -59°; O8-Si9-C10-C11 120°    0.004

**C=C(c1ncn[nH]1)N(C)[C@@]12CC[C@@H]([Si](C)(C)C)[C@@H]1SC[C@H]2F**

conformer  shape                                                                           energy above the lowest (eV)
1          C1-C2-C3-N4 -23°; C1-C2-N8-C9 -33°; C2-N8-C10-C11 -100°; C12-C13-Si14-C15 -68°  0.000
2          C1-C2-C3-N4 -18°; C1-C2-N8-C9 105°; C2-N8-C10-C11 -149°; C12-C13-Si14-C15 54°   0.039
3          C1-C2-C3-N4 -14°; C1-C2-N8-C9 -37°; C2-N8-C10-C11 -60°; C12-C13-Si14-C15 59°    0.055
4          C1-C2-C3-N4 32°; C1-C2-N8-C9 18°; C2-N8-C10-C11 -6°; C12-C13-Si14-C15 -65°      0.075

**C=C(c1ncn[nH]1)N(C)[C@@]12CC[C@@H]([Si](C)(C)C)[C@H]1SC[C@@H]2F**

conformer  shape                                                                         energy above the lowest (eV)
1          C1-C2-C3-N4 30°; C1-C2-N8-C9 -123°; C2-N8-C10-C11 61°; C12-C13-Si14-C15 170°  0.000
2          C1-C2-C3-N4 -20°; C1-C2-N8-C9 113°; C2-N8-C10-C11 83°; C12-C13-Si14-C15 68°   0.014
3          C1-C2-C3-N4 -24°; C1-C2-N8-C9 -49°; C2-N8-C10-C11 66°; C12-C13-Si14-C15 39°   0.052
4          C1-C2-C3-N4 118°; C1-C2-N8-C9 -3°; C2-N8-C10-C11 58°; C12-C13-Si14-C15 176°   0.103

**C=C(c1ncn[nH]1)N(C)[C@@]12CC[C@@H]([Si](C)(C)C)[C@H]1SC[C@H]2F**

conformer  shape                                                                           energy above the lowest (eV)
1          C1-C2-C3-N4 11°; C1-C2-N8-C9 -96°; C2-N8-C10-C11 45°; C12-C13-Si14-C15 -146°    0.000
2          C1-C2-C3-N4 -140°; C1-C2-N8-C9 -115°; C2-N8-C10-C11 47°; C12-C13-Si14-C15 -46°  0.010
3          C1-C2-C3-N4 6°; C1-C2-N8-C9 96°; C2-N8-C10-C11 22°; C12-C13-Si14-C15 91°        0.054
4          C1-C2-C3-N4 10°; C1-C2-N8-C9 91°; C2-N8-C10-C11 22°; C12-C13-Si14-C15 -33°      0.055
5          C1-C2-C3-N4 93°; C1-C2-N8-C9 -8°; C2-N8-C10-C11 74°; C12-C13-Si14-C15 -73°      0.099

**CN(OCCO)c1nnc(NC(=O)n2nc(S)c([N+](=O)[O-])n2)o1**

conformer  shape                                                                                                                     energy above the lowest (eV)
1          C1-N2-O3-C4 125°; N2-O3-C4-C5 139°; O3-C4-C5-O6 -72°; C4-C5-O6-H31 48°; C1-N2-C7-N8 141°; hydrogen bond O6-H···N8 2.06 Å  0.000
2          C1-N2-O3-C4 124°; N2-O3-C4-C5 179°; O3-C4-C5-O6 -65°; C4-C5-O6-H31 55°; C1-N2-C7-N8 -15°                                  0.008
3          C1-N2-O3-C4 -106°; N2-O3-C4-C5 -60°; O3-C4-C5-O6 83°; C4-C5-O6-H31 -52°; C1-N2-C7-N8 12°                                  0.011
4          C1-N2-O3-C4 -123°; N2-O3-C4-C5 171°; O3-C4-C5-O6 -73°; C4-C5-O6-H31 169°; C1-N2-C7-N8 16°                                 0.072
5          C1-N2-O3-C4 128°; N2-O3-C4-C5 -70°; O3-C4-C5-O6 -178°; C4-C5-O6-H31 -70°; C1-N2-C7-N8 -15°                                0.079